Calculated isomers (gas phase, 298.15 K, from a machine-learned potential, ±0.2 kcal/mol):

C8H11FO:

isomer: enthalpy above the lowest of these (kcal/mol)
- OCC/C=C/C=C\C=C\F: 3.1
- OCC/C=C/C=C\C=C/F: 2.7
- OCC/C=C/C=C/C=C/F: 1.6
- OCC/C=C/C=C/C=C\F: 0.0

C13H27FN4O2S2Si:

- CC(=O)NCS[C@H]1SC[C@H](F)N[C@H]([Si](C)(C)C)[C@H]1NC(=O)CN: 1.9
- CC(=O)NCS[C@H]1SC[C@H](F)N[C@@H]([Si](C)(C)C)[C@H]1NC(=O)CN: 0.2
- CC(=O)NCS[C@H]1SC[C@H](F)N[C@H]([Si](C)(C)C)[C@@H]1NC(=O)CN: 0.0

C10H7NO3:

- C#C[C@H]1O[C@@H]1c1ccc([N+](=O)[O-])cc1: 0.0
- C#C[C@H]1O[C@H]1c1ccc([N+](=O)[O-])cc1: 0.0

C12H23N5O2S3:

- CC[C@H](CC[C@H]1CCC[C@@](CN)(S(N)(=O)=O)S1)c1nnns1: 4.2
- CC[C@H](CC[C@H]1CCC[C@](CN)(S(N)(=O)=O)S1)c1nnns1: 4.2
- CC[C@H](CC[C@@H]1CCC[C@](CN)(S(N)(=O)=O)S1)c1nnns1: 3.6
- CC[C@H](CC[C@@H]1CCC[C@@](CN)(S(N)(=O)=O)S1)c1nnns1: 0.0

C3H8O2SSi:

- C[S@](=O)[C@@H]1O[C@@H]1[SiH3]: 1.7
- C[S@](=O)[C@@H]1O[C@H]1[SiH3]: 0.5
- C[S@](=O)[C@H]1O[C@H]1[SiH3]: 0.2
- C[S@](=O)[C@H]1O[C@@H]1[SiH3]: 0.0

C14H28NOPS:

- C=CCC(C)(C)[C@H]1CC[C@@](S)([P@@](C)CCO)CN1: 1.9
- C=CCC(C)(C)[C@H]1CC[C@](S)([P@](C)CCO)CN1: 0.8
- C=CCC(C)(C)[C@H]1CC[C@](S)([P@@](C)CCO)CN1: 0.3
- C=CCC(C)(C)[C@H]1CC[C@@](S)([P@](C)CCO)CN1: 0.0

C10H18N2:

- C=C[C@H](N/C=C/C1CC1)N(C)C: 2.1
- C=C[C@H](N/C=C\C1CC1)N(C)C: 0.0

C6H9NO3:

- O=C[C@H]1CCC[C@H]1[N+](=O)[O-]: 1.5
- O=C[C@H]1CCC[C@@H]1[N+](=O)[O-]: 0.0